# Computed reaction energies (gas phase, 298.15 K, machine-learned potential, ±0.6 kcal/mol)

{"reaction": "CCC(O)(NC(C)=O)OC + ClCl -> CCC(O)(NC(C)=O)OCCl + Cl", "type": "chlorination of a saturated carbon", "delta_h_kcal_per_mol": -32.1}
{"reaction": "CCC(O)(NC(C)=O)OC + O -> CC(=O)O + CCC(N)(O)OC", "type": "hydrolysis of the C(=O)-N bond", "delta_h_kcal_per_mol": 4.5}
{"reaction": "CC(C)c1ccc2cccc(N(C)C)c2c1 + O[N+](=O)[O-] -> CC(C)c1ccc2cccc(N(C)C)c2c1[N+](=O)[O-] + O", "type": "nitration of the aromatic ring with nitric acid", "delta_h_kcal_per_mol": -24.3}
{"reaction": "CC(C)c1ccc2cccc(N(C)C)c2c1 + ClCl -> CC(C)c1ccc2cccc(N(C)C)c2c1Cl + Cl", "type": "chlorination of the aromatic ring", "delta_h_kcal_per_mol": -21.3}
{"reaction": "CC(=O)Oc1cc[nH]n1 + C -> CC + O=COc1cc[nH]n1", "type": "exchange of groups with methane", "delta_h_kcal_per_mol": 10.2}
{"reaction": "CC(=O)Oc1cc[nH]n1 + ClCl -> CC(=O)Oc1n[nH]cc1Cl + Cl", "type": "chlorination of the aromatic ring", "delta_h_kcal_per_mol": -24.9}
{"reaction": "CC(C)c1ncccc1S + ClCl -> CC(C)c1nccc(Cl)c1S + Cl", "type": "chlorination of the aromatic ring", "delta_h_kcal_per_mol": -29.4}
{"reaction": "CC(C)c1ncccc1S + O[N+](=O)[O-] -> CC(C)c1ncc([N+](=O)[O-])cc1S + O", "type": "nitration of the aromatic ring with nitric acid", "delta_h_kcal_per_mol": -27.6}
{"reaction": "CC(=O)C=CC#N + O -> CC(=O)C(O)CC#N", "type": "addition of water to the C=C bond", "delta_h_kcal_per_mol": -11.3}
{"reaction": "NC1CC(=O)N(CO)C1 + ClCl -> NC1(Cl)CC(=O)N(CO)C1 + Cl", "type": "chlorination of a saturated carbon", "delta_h_kcal_per_mol": -34.5}
{"reaction": "NC1CC(=O)N(CO)C1 + ClCl -> NC1CN(CO)C(=O)C1Cl + Cl", "type": "chlorination of a saturated carbon", "delta_h_kcal_per_mol": -27.2}